Reaction enthalpies from bond strengths, calculated (isolated molecules, 298.15 K, bond dissociation enthalpies in kJ/mol, ±2 kJ/mol)

CCCS(C)(=O)=O + OO -> CO + CCCS(=O)(=O)O
Broken: C-S in CCCS(C)(=O)=O 299, O-O in OO 210
Formed: C-O in CO 384, S-O in CCCS(=O)(=O)O 376
ΔH = 509 - 760 = -251 kJ/mol